Conformers (calculated, isolated molecules, atoms numbered as in the SMILES, hydrogens last, ±0.004 eV)

C=C[C@H](OC/C=C/CC(C)=O)[S@@](C)=O:

conformer	shape	ΔE (eV)
1	C1-C2-C3-O4 -145°; C2-C3-O4-C5 149°; C3-O4-C5-C6 -67°; O4-C5-C6-C7 107°; C6-C7-C8-C9 106°	0.000
2	C1-C2-C3-O4 -153°; C2-C3-O4-C5 148°; C3-O4-C5-C6 -73°; O4-C5-C6-C7 113°; C6-C7-C8-C9 106°	0.052
3	C1-C2-C3-O4 -125°; C2-C3-O4-C5 159°; C3-O4-C5-C6 -74°; O4-C5-C6-C7 -8°; C6-C7-C8-C9 -116°	0.063
4	C1-C2-C3-O4 -2°; C2-C3-O4-C5 147°; C3-O4-C5-C6 172°; O4-C5-C6-C7 119°; C6-C7-C8-C9 131°	0.063
5	C1-C2-C3-O4 -148°; C2-C3-O4-C5 149°; C3-O4-C5-C6 -77°; O4-C5-C6-C7 -6°; C6-C7-C8-C9 -113°	0.064

C=C[C@H](OC/C=C\CC(C)=O)[S@](C)=O:

conformer	shape	ΔE (eV)
1	C1-C2-C3-O4 -135°; C2-C3-O4-C5 148°; C3-O4-C5-C6 176°; O4-C5-C6-C7 -98°; C6-C7-C8-C9 114°	0.000
2	C1-C2-C3-O4 13°; C2-C3-O4-C5 147°; C3-O4-C5-C6 165°; O4-C5-C6-C7 -107°; C6-C7-C8-C9 123°	0.020
3	C1-C2-C3-O4 -136°; C2-C3-O4-C5 148°; C3-O4-C5-C6 176°; O4-C5-C6-C7 -87°; C6-C7-C8-C9 -114°	0.044
4	C1-C2-C3-O4 11°; C2-C3-O4-C5 145°; C3-O4-C5-C6 174°; O4-C5-C6-C7 -80°; C6-C7-C8-C9 -125°	0.046
5	C1-C2-C3-O4 -4°; C2-C3-O4-C5 157°; C3-O4-C5-C6 -69°; O4-C5-C6-C7 114°; C6-C7-C8-C9 107°	0.051